## Reaction energies (computed, isolated molecules, 298.15 K, ±3 kJ/mol)

reaction: type | heat of reaction (kJ/mol) | ΔG (kJ/mol)
OCCn1ncc(F)n1 ⇌ O=CCn1ncc(F)n1 + [H][H]: loss of hydrogen from the alcohol | 92.9 | 53.6
OCCn1ncc(F)n1 + ClCl ⇌ OC(Cl)Cn1ncc(F)n1 + Cl: chlorination of a saturated carbon | -137.4 | -134.5
OCCn1ncc(F)n1 + ClCl ⇌ OCCn1nc(F)c(Cl)n1 + Cl: chlorination of the aromatic ring | -101.6 | -100.0
OCCn1ncc(F)n1 + C ⇌ CCn1ncc(F)n1 + CO: exchange of groups with methane | 26.3 | 14.6
OCCn1ncc(F)n1 + C ⇌ CCO + Cn1ncc(F)n1: exchange of groups with methane | 23.1 | 9.3
OCCn1ncc(F)n1 ⇌ C=Cn1ncc(F)n1 + O: loss of water | 36.6 | -11.0
OCCn1ncc(F)n1 + O[N+](=O)[O-] ⇌ O=[N+]([O-])c1nn(CCO)nc1F + O: nitration of the aromatic ring with nitric acid | -84.7 | -79.7
OCCn1ncc(F)n1 + ClCl ⇌ OCC(Cl)n1ncc(F)n1 + Cl: chlorination of a saturated carbon | -115.5 | -114.2
OCN(O)c1nnno1 ⇌ O=CN(O)c1nnno1 + [H][H]: loss of hydrogen from the alcohol | 48.3 | 12.0
OCN(O)c1nnno1 + ClCl ⇌ OC(Cl)N(O)c1nnno1 + Cl: chlorination of a saturated carbon | -129.8 | -124.1
OCNC1NCCO1 ⇌ O=CNC1NCCO1 + [H][H]: loss of hydrogen from the alcohol | 24.0 | -12.7
OCNC1NCCO1 + ClCl ⇌ OCNC1NC(Cl)CO1 + Cl: chlorination of a saturated carbon | -146.5 | -144.1
OCNC1NCCO1 + ClCl ⇌ OC(Cl)NC1NCCO1 + Cl: chlorination of a saturated carbon | -137.5 | -135.0
OCNCc1cnno1 + C ⇌ CNCO + Cc1cnno1: exchange of groups with methane | 10.2 | 0.7
OCNCc1cnno1 + ClCl ⇌ OC(Cl)NCc1cnno1 + Cl: chlorination of a saturated carbon | -145.4 | -143.2
OCNCc1cnno1 + O[N+](=O)[O-] ⇌ O=[N+]([O-])c1nnoc1CNCO + O: nitration of the aromatic ring with nitric acid | -98.7 | -91.3
OCNCc1cnno1 + ClCl ⇌ OCNCc1onnc1Cl + Cl: chlorination of the aromatic ring | -103.8 | -100.9
OCNCc1cnno1 + ClCl ⇌ OCNC(Cl)c1cnno1 + Cl: chlorination of a saturated carbon | -128.9 | -126.5
OCNCc1cnno1 ⇌ O=CNCc1cnno1 + [H][H]: loss of hydrogen from the alcohol | 8.5 | -28.0
OCNc1cnco1 + O[N+](=O)[O-] ⇌ O=[N+]([O-])c1ncoc1NCO + O: nitration of the aromatic ring with nitric acid | -128.3 | -122.2
OCNc1cnco1 + ClCl ⇌ OC(Cl)Nc1cnco1 + Cl: chlorination of a saturated carbon | -131.6 | -129.4
OCNc1cnco1 + O[N+](=O)[O-] ⇌ O=[N+]([O-])c1ncc(NCO)o1 + O: nitration of the aromatic ring with nitric acid | -86.5 | -81.8
OCNc1cnco1 ⇌ O=CNc1cnco1 + [H][H]: loss of hydrogen from the alcohol | 22.3 | -13.2
OCNc1cnco1 + ClCl ⇌ OCNc1ocnc1Cl + Cl: chlorination of the aromatic ring | -113.0 | -109.1
OCNc1cnco1 + ClCl ⇌ OCNc1cnc(Cl)o1 + Cl: chlorination of the aromatic ring | -104.1 | -102.5
OCOc1ccccn1 + ClCl ⇌ OCOc1cccc(Cl)n1 + Cl: chlorination of the aromatic ring | -127.2 | -125.3
OCOc1ccccn1 ⇌ O=COc1ccccn1 + [H][H]: loss of hydrogen from the alcohol | 55.6 | 16.3
OCOc1ccccn1 + O[N+](=O)[O-] ⇌ O=[N+]([O-])c1ccnc(OCO)c1 + O: nitration of the aromatic ring with nitric acid | -114.5 | -109.2
OCOc1ccccn1 + ClCl ⇌ OC(Cl)Oc1ccccn1 + Cl: chlorination of a saturated carbon | -131.1 | -128.2
OCOc1ccccn1 + O[N+](=O)[O-] ⇌ O=[N+]([O-])c1cccc(OCO)n1 + O: nitration of the aromatic ring with nitric acid | -121.7 | -116.3
OCOc1ccccn1 + ClCl ⇌ OCOc1cc(Cl)ccn1 + Cl: chlorination of the aromatic ring | -121.2 | -119.4
OCOc1ccncc1 + O[N+](=O)[O-] ⇌ O=[N+]([O-])c1cnccc1OCO + O: nitration of the aromatic ring with nitric acid | -98.3 | -93.0
OCOc1ccncc1 + ClCl ⇌ OCOc1ccncc1Cl + Cl: chlorination of the aromatic ring | -113.0 | -111.0
OCOc1ccncc1 + ClCl ⇌ OC(Cl)Oc1ccncc1 + Cl: chlorination of a saturated carbon | -131.1 | -128.7
OCOc1ccncc1 + ClCl ⇌ OCOc1ccnc(Cl)c1 + Cl: chlorination of the aromatic ring | -129.0 | -127.0
OCOc1ccncc1 + O[N+](=O)[O-] ⇌ O=[N+]([O-])c1cc(OCO)ccn1 + O: nitration of the aromatic ring with nitric acid | -120.7 | -115.0
OCOc1ccncc1 ⇌ O=COc1ccncc1 + [H][H]: loss of hydrogen from the alcohol | 38.6 | 1.7
OCOc1nnc(F)s1 + ClCl ⇌ OC(Cl)Oc1nnc(F)s1 + Cl: chlorination of a saturated carbon | -122.9 | -119.5
OCOc1nnc(F)s1 ⇌ O=COc1nnc(F)s1 + [H][H]: loss of hydrogen from the alcohol | 59.3 | 22.3